# Geometry, computed (isolated molecules, Å, at the energy minimum)

33
C12H13N3O4S
C 0.333 -0.371 1.358
C -3.201 2.919 -2.183
H 0.820 -4.315 -0.283
C -1.232 -1.095 -0.551
H 1.023 2.719 2.524
H -2.778 2.470 -3.080
C -2.194 2.902 -1.061
O -1.849 1.544 -0.828
O -0.368 -2.913 1.518
H -0.505 -1.814 -0.925
C 1.617 -3.625 -0.514
H -1.990 -1.659 -0.011
H -2.617 3.336 -0.151
C -0.934 1.281 0.148
C -0.595 -0.060 0.338
H -3.488 3.944 -2.410
H 4.347 -1.326 -1.405
C 0.566 1.953 1.915
H -1.695 -0.605 -1.399
C -0.349 2.276 0.933
C 0.930 0.630 2.151
N 3.407 -3.094 -1.834
H -0.606 3.313 0.784
S 0.766 -2.049 1.606
C 3.538 -1.981 -1.116
N 2.425 -3.936 -1.525
H -1.299 3.469 -1.329
N 2.773 -1.600 -0.088
H -4.092 2.362 -1.903
H 1.988 -0.519 3.231
O 1.827 0.433 3.132
O 1.626 -2.143 2.758
C 1.806 -2.445 0.200

Structure: CCOc1ccc(O)c(S(=O)(=O)c2cnncn2)c1C